# Computed reaction thermochemistry (gas phase, 298.15 K, ±3 kJ/mol)

| reaction | type | reaction enthalpy (kJ/mol) | ΔG (kJ/mol) | log10 K |
| --- | --- | --- | --- | --- |
| C#CC1CC1C=Cc1ccc(F)cc1 + hydrogen, [H][H] → C#CCCCC=Cc1ccc(F)cc1 | opening of the three-membered ring with hydrogen | -139 | -106 | 18.6 |
| C#CC1CC1C=Cc1ccc(F)cc1 + methane, C → C#CC1CC1C=C + Cc1ccc(F)cc1 | exchange of groups with methane | 31 | 19 | -3.3 |
| C#CC1CC1C=Cc1ccc(F)cc1 + hydrogen chloride, Cl → C#CC1CC1C(Cl)Cc1ccc(F)cc1 | addition of hydrogen chloride to the C=C bond | -56 | -9 | 1.6 |
| C#CC1CC1C=Cc1ccc(F)cc1 + water, O → C#CC1CC1CC(O)c1ccc(F)cc1 | addition of water to the C=C bond | -34 | 15 | -2.7 |
| C#CC1CC1C=Cc1ccc(F)cc1 + nitric acid, O[N+](=O)[O-] → C#CC1CC1C=Cc1ccc(F)c([N+](=O)[O-])c1 + water, O | nitration of the aromatic ring with nitric acid | -92 | -85 | 14.9 |
| C#CC1CC1C=Cc1ccc(F)cc1 + chlorine, ClCl → C#CC1CC1C=Cc1ccc(F)cc1Cl + hydrogen chloride, Cl | chlorination of the aromatic ring | -119 | -116 | 20.3 |
| C#CC1CC1C=Cc1ccc(F)cc1 + hydrogen, [H][H] → C#CCC(C)C=Cc1ccc(F)cc1 | opening of the three-membered ring with hydrogen | -146 | -112 | 19.6 |
| C#CC1CC1C=Cc1ccc(F)cc1 + 1,3-butadiene, C=CC=C → C#CC1CC1C1CC=CCC1c1ccc(F)cc1 | Diels-Alder reaction with 1,3-butadiene | -156 | -91 | 15.9 |
| NCN1CCC(F)CC1=O + chlorine, ClCl → NCN1C(=O)CC(F)CC1Cl + hydrogen chloride, Cl | chlorination of a saturated carbon | -130 | -129 | 22.5 |
| NCN1CCC(F)CC1=O + chlorine, ClCl → NC(Cl)N1CCC(F)CC1=O + hydrogen chloride, Cl | chlorination of a saturated carbon | -131 | -129 | 22.5 |
| CCC(=O)C=CCC=O + methanol, CO → CCC(=O)C=CCC(O)OC | addition of methanol to the carbonyl group | -50 | 4 | -0.6 |
| CCC(=O)C=CCC=O + hydrogen chloride, Cl → CCC(=O)C(Cl)CCC=O | addition of hydrogen chloride to the C=C bond | -56 | -10 | 1.7 |
| CCC(=O)C=CCC=O + water, O → CCC(=O)CC(O)CC=O | addition of water to the C=C bond | -54 | -4 | 0.7 |
| CCC(=O)C=CCC=O + methane, C → formaldehyde, C=O + CCC=CC(=O)CC | exchange of groups with methane | 40 | 36 | -6.4 |
| CCC(=O)C=CCC=O + methylamine, CN → CCC(=O)C=CCC=NC + water, O | imine formation with methylamine | -21 | -16 | 2.7 |
| CCC(=O)C=CCC=O + water, O → CCC(O)(O)C=CCC=O | hydration of the carbonyl group | -12 | 38 | -6.6 |
| CCC(=O)C=CCC=O + water, O → CCC(=O)C(O)CCC=O | addition of water to the C=C bond | -53 | -1 | 0.1 |
| CCC(=O)C=CCC=O + hydrogen bromide, Br → CCC(=O)CC(Br)CC=O | addition of hydrogen bromide to the C=C bond | -68 | -20 | 3.5 |